Computed geometry (gas phase, Å, at the energy minimum):

20
C10H9N
C -0.863 2.861 1.019
H 2.330 -3.146 -1.604
C -0.101 0.335 0.125
H -2.797 2.376 0.224
N 0.286 -0.943 -0.329
H 2.293 -0.531 -0.926
C -0.518 -2.060 -0.360
H 1.825 0.793 0.950
H -2.110 0.154 -0.603
H -0.143 -4.108 -1.005
C -1.406 0.780 -0.075
H -1.521 -2.023 0.023
H -1.160 3.841 1.365
C 0.211 -3.101 -0.873
C 0.823 1.153 0.772
C 0.440 2.416 1.206
C 1.525 -1.276 -0.825
H 1.162 3.046 1.707
C 1.508 -2.602 -1.173
C -1.784 2.036 0.382
SMILES: c1ccc(-n2cccc2)cc1